**Computed conformers (gas phase, atoms numbered as in the SMILES, hydrogens last, from a machine-learned potential, ±0.1 kcal/mol)**

CC(C)(C)[C@@H]1CNC[C@H]1NC(=O)c1onnc1Cl

conformer	shape	relative energy (kcal/mol)
1	C1-C2-C5-C6 67°; C8-C9-N10-C11 -134°; C9-N10-C11-O12 2°; N10-C11-C13-O14 3°	0.00
2	C1-C2-C5-C6 -60°; C8-C9-N10-C11 54°; C9-N10-C11-O12 -3°; N10-C11-C13-O14 1°	1.24
3	C1-C2-C5-C6 176°; C8-C9-N10-C11 -117°; C9-N10-C11-O12 -1°; N10-C11-C13-O14 -2°	1.33
4	C1-C2-C5-C6 -66°; C8-C9-N10-C11 -83°; C9-N10-C11-O12 1°; N10-C11-C13-O14 3°	1.65
5	C1-C2-C5-C6 -178°; C8-C9-N10-C11 54°; C9-N10-C11-O12 -4°; N10-C11-C13-O14 176°	2.41

CC(C)(C)[C@@H]1CNC[C@@H]1O[C@H]1CCC[C@@H]2CCCCC[C@H]21

conformer	shape	relative energy (kcal/mol)
1	C1-C2-C5-C6 175°; C8-C9-O10-C11 79°; C9-O10-C11-C12 86°; O10 on C11 axial; C16 on C15 equatorial; C20 on C21 equatorial	0.00
2	C1-C2-C5-C6 175°; C8-C9-O10-C11 74°; C9-O10-C11-C12 112°	7.26

CC(C)(C)[C@@H]1CNC[C@H]1O[C@@H]1CCC[C@H]2CCCCC[C@@H]21

conformer	shape	relative energy (kcal/mol)
1	C1-C2-C5-C6 -55°; C8-C9-O10-C11 -66°; C9-O10-C11-C12 -56°; O10 on C11 axial; C16 on C15 equatorial; C20 on C21 equatorial	0.00
2	C1-C2-C5-C6 -56°; C8-C9-O10-C11 -178°; C9-O10-C11-C12 -125°; O10 on C11 axial; C16 on C15 equatorial; C20 on C21 equatorial	0.45
3	C1-C2-C5-C6 -64°; C8-C9-O10-C11 -54°; C9-O10-C11-C12 -59°; O10 on C11 axial; C16 on C15 equatorial; C20 on C21 equatorial	0.52
4	C1-C2-C5-C6 65°; C8-C9-O10-C11 -158°; C9-O10-C11-C12 -108°; O10 on C11 axial; C16 on C15 equatorial; C20 on C21 equatorial	1.17
5	C1-C2-C5-C6 66°; C8-C9-O10-C11 -175°; C9-O10-C11-C12 -124°; O10 on C11 axial; C16 on C15 equatorial; C20 on C21 equatorial	1.19

CC(C)(C)[C@@H]1CNC[C@@]2(/C=N/O)CCC[C@@H]12

conformer	shape	relative energy (kcal/mol)
1	C1-C2-C5-C6 50°; C8-C9-C10-N11 15°; C10-N11-O12-H33 -179°	0.00
2	C1-C2-C5-C6 172°; C8-C9-C10-N11 14°; C10-N11-O12-H33 -180°	0.16
3	C1-C2-C5-C6 170°; C8-C9-C10-N11 -131°; C10-N11-O12-H33 -180°	0.69

CC(C)(C)[C@@H]1CNC[C@@]2(/C=N/O)CCC[C@H]12

conformer	shape	relative energy (kcal/mol)
1	C1-C2-C5-C6 -47°; C8-C9-C10-N11 149°; C10-N11-O12-H33 179°; C2 on C5 axial; C10 on C9 axial; C13 on C9 equatorial; C15 on C16 equatorial	0.00
2	C1-C2-C5-C6 -161°; C8-C9-C10-N11 149°; C10-N11-O12-H33 179°; C2 on C5 axial; C10 on C9 axial; C13 on C9 equatorial; C15 on C16 equatorial	2.13
3	C1-C2-C5-C6 77°; C8-C9-C10-N11 14°; C10-N11-O12-H33 178°; C2 on C5 axial; C10 on C9 axial; C13 on C9 equatorial; C15 on C16 equatorial	2.14
4	C1-C2-C5-C6 -75°; C8-C9-C10-N11 27°; C10-N11-O12-H33 178°; C2 on C5 axial; C10 on C9 axial; C13 on C9 equatorial; C15 on C16 equatorial	2.21

CC(C)(C)[C@@H]1CNC[C@@]2(/C=N\O)CCC[C@@H]12

conformer	shape	relative energy (kcal/mol)
1	C1-C2-C5-C6 -68°; C8-C9-C10-N11 174°; C10-N11-O12-H33 -179°; C2 on C5 axial; C10 on C9 axial; C13 on C9 equatorial; C15 on C16 axial	0.00
2	C1-C2-C5-C6 51°; C8-C9-C10-N11 61°; C10-N11-O12-H33 179°	1.07
3	C1-C2-C5-C6 60°; C8-C9-C10-N11 60°; C10-N11-O12-H33 -180°	1.36
4	C1-C2-C5-C6 -180°; C8-C9-C10-N11 62°; C10-N11-O12-H33 -180°; C2 on C5 equatorial; C10 on C9 equatorial; C13 on C9 axial; C15 on C16 equatorial	2.03
5	C1-C2-C5-C6 -35°; C8-C9-C10-N11 -65°; C10-N11-O12-H33 -180°; C2 on C5 equatorial; C10 on C9 equatorial; C13 on C9 axial; C15 on C16 equatorial	2.44